Calculated electron affinities of radicals (gas phase, 298.15 K, ±0.5 kcal/mol)

| radical | anion | electron affinity (kcal/mol) |
| --- | --- | --- |
| [CH2]C(=O)Nc1nc(S)co1 | [CH2-]C(=O)Nc1nc(S)co1 | 50.8 |
| CC(=O)[N]c1nc(S)co1 | CC(=O)[N-]c1nc(S)co1 | 68.1 |
| CC(=O)Nc1nc([S])co1 | CC(=O)Nc1nc([S-])co1 | 57.9 |
| N#C[CH]C(=O)c1cccc(F)c1 | N#C[CH-]C(=O)c1cccc(F)c1 | 73.4 |
| COC(=C=O)[CH]S(C)(=O)=O | COC(=C=O)[CH-]S(C)(=O)=O | 52.0 |
| C=CCC[O] | C=CCC[O-] | 44.7 |